Reaction enthalpies from bond strengths, calculated (gas phase, 298.15 K, bond dissociation enthalpies in kJ/mol, from a machine-learned potential, ±2 kJ/mol):

CS(=O)C(=O)CCC=O + hydrogen ([H][H]) → acetaldehyde (CC=O) + CC(=O)S(C)=O; broken C-C in CS(=O)C(=O)CCC=O 329.4, H-H in hydrogen ([H][H]) 435.4; formed C-H in acetaldehyde (CC=O) 398.6, C-H in CC(=O)S(C)=O 400.3; ΔH 764.8 - 798.9 = -34.1 kJ/mol

CSC(=O)CCC(=O)OC(F)(F)F + ammonia (N) → methylamine (CN) + O=C(S)CCC(=O)OC(F)(F)F; broken C-S in CSC(=O)CCC(=O)OC(F)(F)F 327.7, N-H in ammonia (N) 448.6; formed C-N in methylamine (CN) 352.4, S-H in O=C(S)CCC(=O)OC(F)(F)F 372.8; ΔH 776.3 - 725.2 = 51.1 kJ/mol

CSC(=O)CCC(=O)S(C)(=O)=O + hydrogen chloride (Cl) → CSC(=O)Cl + CCC(=O)S(C)(=O)=O; broken C-C in CSC(=O)CCC(=O)S(C)(=O)=O 348.7, Cl-H in hydrogen chloride (Cl) 431.1; formed C-Cl in CSC(=O)Cl 330.6, C-H in CCC(=O)S(C)(=O)=O 427.4; ΔH 779.8 - 758.0 = 21.8 kJ/mol

C[Si](C)(C)C(=O)CCC(=O)C1CCC1 + hydrogen sulfide (S) → C[Si](C)(C)C(=O)CS + acetylcyclobutane (CC(=O)C1CCC1); broken C-C in C[Si](C)(C)C(=O)CCC(=O)C1CCC1 333.5, S-H in hydrogen sulfide (S) 380.5; formed C-S in C[Si](C)(C)C(=O)CS 286.1, C-H in acetylcyclobutane (CC(=O)C1CCC1) 402.9; ΔH 714.0 - 689.0 = 25.0 kJ/mol

N#CC(=O)CCC(=O)C(=O)O + ammonia (N) → NC(=O)C(=O)O + CCC(=O)C#N; broken C-C in N#CC(=O)CCC(=O)C(=O)O 368.1, N-H in ammonia (N) 448.6; formed C-N in NC(=O)C(=O)O 443.8, C-H in CCC(=O)C#N 427.3; ΔH 816.7 - 871.1 = -54.4 kJ/mol

N#CCC(=O)CCC(=O)CCl + hydrogen peroxide (OO) → N#CO + O=C(CO)CCC(=O)CCl; broken C-C in N#CCC(=O)CCC(=O)CCl 471.5, O-O in hydrogen peroxide (OO) 209.5; formed C-O in N#CO 491.9, C-O in O=C(CO)CCC(=O)CCl 375.5; ΔH 681.0 - 867.4 = -186.4 kJ/mol